Conformers (computed, gas phase, atoms numbered as in the SMILES, hydrogens last, from a machine-learned potential, ±0.4 kJ/mol):

C#CC[C@H](C)[C@@H]1CCNCN1:

conformer: shape, relative energy (kJ/mol)
- 1: C2-C3-C4-C5 -170°; C3-C4-C6-C7 -168°; C4 on C6 axial, 0.0
- 2: C2-C3-C4-C5 178°; C3-C4-C6-C7 176°, 1.2
- 3: C2-C3-C4-C5 -64°; C3-C4-C6-C7 -174°; C4 on C6 axial, 2.4
- 4: C2-C3-C4-C5 -65°; C3-C4-C6-C7 56°, 4.6
- 5: C2-C3-C4-C5 69°; C3-C4-C6-C7 -55°, 5.4

C#CC[C@H](C)[C@@H]1CSc2c(c(Cl)c(N)c3cnccc23)C1:

- 1: C2-C3-C4-C5 180°; C3-C4-C6-C7 -178°; C11-C13-N14-H32 16°, 0.0
- 2: C2-C3-C4-C5 -65°; C3-C4-C6-C7 -175°; C11-C13-N14-H32 -17°, 2.3
- 3: C2-C3-C4-C5 66°; C3-C4-C6-C7 -54°; C11-C13-N14-H32 -18°, 2.6
- 4: C2-C3-C4-C5 -66°; C3-C4-C6-C7 50°; C11-C13-N14-H32 -149°, 2.6
- 5: C2-C3-C4-C5 -173°; C3-C4-C6-C7 -161°; C11-C13-N14-H32 151°, 2.8